Computed vibrations (isolated molecules, harmonic)

CNc1[nH]cnc1NO[C@H](O)S[C@]12C[C@@H](N)CN[C@H]1CCCN2, C13H25N7O2S:

Frequencies (harmonic, cm-1): 24, 29, 47, 56, 76, 100, 113, 120, 141, 145, 162, 172, 186, 203, 217, 228, 243, 276, 280, 310, 332, 356, 361, 376, 394, 408, 432, 437, 449, 467, 494, 517, 544, 550, 567, 592, 620, 645, 649, 657, 697, 709, 768, 779, 789, 799, 816, 831, 847, 874, 890, 894, 897, 913, 932, 956, 966, 971, 997, 1016, 1036, 1041, 1066, 1082, 1093, 1116, 1118, 1127, 1135, 1144, 1148, 1153, 1171, 1176, 1185, 1189, 1204, 1210, 1243, 1264, 1267, 1285, 1303, 1315, 1330, 1345, 1350, 1361, 1368, 1378, 1381, 1396, 1399, 1403, 1406, 1453, 1460, 1462, 1468, 1477, 1479, 1489, 1491, 1496, 1500, 1506, 1508, 1509, 1514, 1523, 1533, 1652, 1660, 2985, 3008, 3013, 3017, 3038, 3042, 3046, 3055, 3062, 3086, 3089, 3089, 3100, 3103, 3132, 3137, 3268, 3438, 3470, 3516, 3525, 3540, 3553, 3557, 3669
Zero-point energy: 259.1 kcal/mol
Entropy at 298.15 K (vibrations below 60 cm^-1 counted as 60): 646.4 J/(mol K)
Rotational constants (GHz): 0.485, 0.140, 0.121

CNc1[nH]cnc1NO[C@H](O)S[C@@]12C[C@H](N)CN[C@H]1CCCN2, C13H25N7O2S:

Frequencies (harmonic, cm-1): 19, 27, 34, 42, 72, 101, 109, 110, 140, 151, 161, 171, 192, 199, 200, 263, 268, 290, 300, 305, 336, 345, 365, 379, 395, 399, 428, 435, 443, 458, 480, 502, 506, 522, 544, 567, 591, 627, 642, 666, 694, 719, 749, 757, 765, 786, 811, 824, 834, 873, 876, 885, 896, 908, 925, 942, 956, 999, 1010, 1032, 1037, 1059, 1060, 1083, 1096, 1108, 1111, 1114, 1140, 1149, 1155, 1159, 1164, 1186, 1194, 1199, 1207, 1208, 1238, 1253, 1284, 1287, 1307, 1308, 1312, 1327, 1338, 1346, 1356, 1374, 1379, 1385, 1393, 1402, 1411, 1427, 1432, 1442, 1459, 1477, 1481, 1484, 1490, 1491, 1493, 1498, 1502, 1504, 1506, 1523, 1545, 1670, 1684, 2971, 3000, 3005, 3012, 3017, 3035, 3038, 3044, 3086, 3089, 3099, 3101, 3101, 3104, 3112, 3139, 3267, 3440, 3463, 3505, 3534, 3550, 3555, 3670, 3755
Zero-point energy: 258.7 kcal/mol
Entropy at 298.15 K (vibrations below 60 cm^-1 counted as 60): 647.8 J/(mol K)
Rotational constants (GHz): 0.428, 0.156, 0.130

CC(=O)N[C@H](O)CC(=O)CS(C)(=O)=O, C7H13NO5S:

Frequencies (harmonic, cm-1): 30, 42, 60, 72, 80, 106, 133, 146, 173, 198, 199, 242, 270, 333, 345, 372, 414, 443, 461, 494, 522, 542, 572, 588, 621, 644, 699, 715, 778, 865, 893, 927, 978, 982, 991, 1018, 1050, 1064, 1085, 1111, 1117, 1184, 1197, 1221, 1264, 1284, 1301, 1360, 1375, 1383, 1402, 1416, 1445, 1451, 1458, 1465, 1466, 1482, 1499, 1574, 1726, 1769, 3055, 3058, 3063, 3070, 3081, 3113, 3141, 3153, 3156, 3171, 3181, 3581, 3741
Zero-point energy: 133.9 kcal/mol
Entropy at 298.15 K (vibrations below 60 cm^-1 counted as 60): 530.6 J/(mol K)
Rotational constants (GHz): 1.002, 0.375, 0.321

C#Cc1ccccc1CN, C9H9N:

Frequencies (harmonic, cm-1): 84, 117, 137, 159, 272, 309, 360, 372, 450, 518, 534, 563, 610, 624, 660, 725, 764, 772, 826, 886, 899, 923, 970, 1002, 1058, 1104, 1109, 1173, 1177, 1208, 1236, 1303, 1326, 1377, 1398, 1483, 1493, 1519, 1618, 1648, 1663, 2160, 3055, 3102, 3174, 3189, 3199, 3211, 3460, 3497, 3582
Zero-point energy: 97.3 kcal/mol
Entropy at 298.15 K (vibrations below 60 cm^-1 counted as 60): 390.2 J/(mol K)
Rotational constants (GHz): 1.998, 1.246, 0.812

CSCC(=O)Nc1cccc(CO)c1, C10H13NO2S:

Frequencies (harmonic, cm-1): 22, 40, 46, 62, 98, 109, 151, 173, 203, 237, 257, 271, 320, 354, 406, 427, 455, 492, 545, 577, 630, 676, 682, 711, 730, 794, 807, 816, 877, 892, 924, 929, 981, 983, 1002, 1012, 1013, 1026, 1065, 1117, 1180, 1187, 1199, 1210, 1249, 1266, 1283, 1335, 1348, 1362, 1376, 1421, 1442, 1461, 1478, 1491, 1513, 1530, 1587, 1642, 1661, 1749, 3027, 3045, 3066, 3090, 3125, 3134, 3152, 3168, 3177, 3198, 3254, 3540, 3832
Zero-point energy: 136.8 kcal/mol
Entropy at 298.15 K (vibrations below 60 cm^-1 counted as 60): 511.3 J/(mol K)
Rotational constants (GHz): 0.972, 0.313, 0.253

C=C[C@@H](C[C@@H](C=C)S(C)(=O)=O)S(C)(=O)=O, C9H16O4S2:

Frequencies (harmonic, cm-1): 32, 36, 47, 74, 84, 91, 108, 165, 175, 192, 204, 213, 222, 236, 276, 307, 318, 326, 332, 391, 406, 408, 467, 502, 508, 538, 568, 639, 647, 735, 770, 798, 822, 875, 953, 954, 960, 962, 972, 972, 980, 988, 1026, 1030, 1054, 1102, 1132, 1158, 1170, 1180, 1219, 1249, 1264, 1295, 1319, 1321, 1350, 1351, 1353, 1369, 1374, 1385, 1458, 1459, 1461, 1462, 1463, 1464, 1495, 1686, 1688, 3050, 3064, 3064, 3068, 3100, 3112, 3144, 3146, 3164, 3167, 3170, 3171, 3181, 3186, 3241, 3242
Zero-point energy: 155.6 kcal/mol
Entropy at 298.15 K (vibrations below 60 cm^-1 counted as 60): 563.9 J/(mol K)
Rotational constants (GHz): 0.799, 0.298, 0.289